**Proton affinities (calculated, isolated molecules, 298.15 K, machine-learned potential, ±0.5 kcal/mol)**

**COC(=S)CCC(C)=O**

ion formed	atom	proton affinity (kcal/mol)
COC(=[SH+])CCC(C)=O	S	209.9
COC(=S)CCC(C)=[OH+]	O	209.9

**COC(=S)CCO**

ion formed	atom	proton affinity (kcal/mol)
COC(=[SH+])CCO	S	207.3